Conformers (calculated, isolated molecules, atoms numbered as in the SMILES, hydrogens last, ±0.1 kcal/mol):

CN(C)[C@]1([Si](C)(C)CP(C)C)CN[C@H]2OCC[C@H]21

conformer	shape	ΔE (kcal/mol)
1	C1-N2-C4-Si5 169°; N2-C4-Si5-C6 -154°; C4-Si5-C8-P9 -176°; Si5-C8-P9-C10 175°	0.00
2	C1-N2-C4-Si5 103°; N2-C4-Si5-C6 -173°; C4-Si5-C8-P9 -68°; Si5-C8-P9-C10 -87°	0.12
3	C1-N2-C4-Si5 80°; N2-C4-Si5-C6 -40°; C4-Si5-C8-P9 -165°; Si5-C8-P9-C10 88°	0.21
4	C1-N2-C4-Si5 93°; N2-C4-Si5-C6 -47°; C4-Si5-C8-P9 178°; Si5-C8-P9-C10 -88°	0.27
5	C1-N2-C4-Si5 -51°; N2-C4-Si5-C6 -168°; C4-Si5-C8-P9 51°; Si5-C8-P9-C10 81°	0.77

CN(C)[C@]1([Si](C)(C)CP(C)C)CN[C@H]2OCC[C@@H]21

conformer	shape	ΔE (kcal/mol)
1	C1-N2-C4-Si5 -51°; N2-C4-Si5-C6 77°; C4-Si5-C8-P9 -153°; Si5-C8-P9-C10 87°	0.00
2	C1-N2-C4-Si5 -52°; N2-C4-Si5-C6 71°; C4-Si5-C8-P9 154°; Si5-C8-P9-C10 173°	0.40
3	C1-N2-C4-Si5 74°; N2-C4-Si5-C6 -169°; C4-Si5-C8-P9 -62°; Si5-C8-P9-C10 -87°	0.64
4	C1-N2-C4-Si5 -52°; N2-C4-Si5-C6 -47°; C4-Si5-C8-P9 161°; Si5-C8-P9-C10 171°	0.71
5	C1-N2-C4-Si5 -57°; N2-C4-Si5-C6 -171°; C4-Si5-C8-P9 63°; Si5-C8-P9-C10 85°	0.97

CN(C)[C@]1([Si](C)(C)CP(C)C)CN[C@@H]2OCC[C@H]21

conformer	shape	ΔE (kcal/mol)
1	C1-N2-C4-Si5 -88°; N2-C4-Si5-C6 174°; C4-Si5-C8-P9 38°; Si5-C8-P9-C10 70°	0.00
2	C1-N2-C4-Si5 51°; N2-C4-Si5-C6 -66°; C4-Si5-C8-P9 168°; Si5-C8-P9-C10 171°	1.13
3	C1-N2-C4-Si5 53°; N2-C4-Si5-C6 56°; C4-Si5-C8-P9 -167°; Si5-C8-P9-C10 178°	1.18
4	C1-N2-C4-Si5 148°; N2-C4-Si5-C6 -68°; C4-Si5-C8-P9 71°; Si5-C8-P9-C10 -176°	1.78
5	C1-N2-C4-Si5 -100°; N2-C4-Si5-C6 -64°; C4-Si5-C8-P9 -85°; Si5-C8-P9-C10 171°	2.05

C=C[C@H](COC)C[C@H](C=C)C(F)(F)F

conformer	shape	ΔE (kcal/mol)
1	C1-C2-C3-C4 -118°; C2-C3-C4-O5 177°; C3-C4-O5-C6 -180°; C2-C3-C7-C8 -64°; C3-C7-C8-C9 -66°	0.00
2	C1-C2-C3-C4 -119°; C2-C3-C4-O5 64°; C3-C4-O5-C6 -178°; C2-C3-C7-C8 -63°; C3-C7-C8-C9 -66°	0.92
3	C1-C2-C3-C4 -113°; C2-C3-C4-O5 -175°; C3-C4-O5-C6 -68°; C2-C3-C7-C8 -61°; C3-C7-C8-C9 -58°	3.24
4	C1-C2-C3-C4 -119°; C2-C3-C4-O5 159°; C3-C4-O5-C6 179°; C2-C3-C7-C8 178°; C3-C7-C8-C9 -99°	3.35
5	C1-C2-C3-C4 11°; C2-C3-C4-O5 -75°; C3-C4-O5-C6 179°; C2-C3-C7-C8 180°; C3-C7-C8-C9 -172°	3.60